Proton affinities of C#CCC(=O)C=CC, calculated (gas phase, 298.15 K, ±0.02 eV):

| ion formed | atom | proton affinity (eV) |
| --- | --- | --- |
| C#CCC(=[OH+])C=CC | O | 9.027 |